# Reaction thermochemistry (computed, gas phase, 298.15 K, machine-learned potential, ±0.7 kcal/mol)

| reaction | heat of reaction (kcal/mol) | ΔG (kcal/mol) |
| --- | --- | --- |
| CS(=O)c1coc([N+](=O)[O-])n1 + O (water) → CSc1coc([N+](=O)[O-])n1 + OO (hydrogen peroxide) | 47.9 | 46.2 |
| CSc1nc([N+](=O)[O-])oc1Cl + Cl (hydrogen chloride) → CSc1coc([N+](=O)[O-])n1 + ClCl (chlorine) | 24.6 | 24.0 |
| O=[N+]([O-])c1nc(SCCl)co1 + Cl (hydrogen chloride) → CSc1coc([N+](=O)[O-])n1 + ClCl (chlorine) | 26.3 | 25.3 |
| CSc1nc([N+](=O)[O-])oc1[N+](=O)[O-] + O (water) → CSc1coc([N+](=O)[O-])n1 + O[N+](=O)[O-] (nitric acid) | 21.2 | 19.5 |
| CSc1ncoc1[N+](=O)[O-] + O (water) → CSc1cocn1 + O[N+](=O)[O-] (nitric acid) | 24.3 | 22.5 |
| CSc1coc(Cl)n1 + Cl (hydrogen chloride) → CSc1cocn1 + ClCl (chlorine) | 25.8 | 25.3 |
| CS(=O)c1cocn1 + O (water) → CSc1cocn1 + OO (hydrogen peroxide) | 49.1 | 47.4 |
| CSc1ncoc1Cl + Cl (hydrogen chloride) → CSc1cocn1 + ClCl (chlorine) | 24.8 | 24.2 |
| CSc1nc(-c2ccccc2[N+](=O)[O-])co1 + O (water) → CSc1nc(-c2ccccc2)co1 + O[N+](=O)[O-] (nitric acid) | 25.5 | 23.7 |
| CSc1nc(-c2cccc([N+](=O)[O-])c2)co1 + O (water) → CSc1nc(-c2ccccc2)co1 + O[N+](=O)[O-] (nitric acid) | 30.7 | 29.1 |
| ClCSc1nc(-c2ccccc2)co1 + Cl (hydrogen chloride) → CSc1nc(-c2ccccc2)co1 + ClCl (chlorine) | 24.9 | 23.9 |
| CSc1nc(-c2cccc(Cl)c2)co1 + Cl (hydrogen chloride) → CSc1nc(-c2ccccc2)co1 + ClCl (chlorine) | 29.5 | 28.9 |
| CSc1nc(Cl)co1 + Br (hydrogen bromide) → CSc1nc(Br)co1 + Cl (hydrogen chloride) | -1.0 | -1.0 |
| ClCSc1nc(Br)co1 + Cl (hydrogen chloride) → CSc1nc(Br)co1 + ClCl (chlorine) | 24.5 | 23.6 |
| CSc1nc(Br)c(Cl)o1 + Cl (hydrogen chloride) → CSc1nc(Br)co1 + ClCl (chlorine) | 24.8 | 24.3 |
| CS(=O)c1nc(Br)co1 + O (water) → CSc1nc(Br)co1 + OO (hydrogen peroxide) | 42.6 | 41.2 |
| CS(=O)c1nc(C(=O)O)co1 + O (water) → CSc1nc(C(=O)O)co1 + OO (hydrogen peroxide) | 41.9 | 40.8 |
| CSc1nc(C(=O)O)c([N+](=O)[O-])o1 + O (water) → CSc1nc(C(=O)O)co1 + O[N+](=O)[O-] (nitric acid) | 17.2 | 15.4 |
| O=C(O)c1coc(SCCl)n1 + Cl (hydrogen chloride) → CSc1nc(C(=O)O)co1 + ClCl (chlorine) | 24.2 | 23.3 |
| CSc1nc(C(=O)O)c(Cl)o1 + Cl (hydrogen chloride) → CSc1nc(C(=O)O)co1 + ClCl (chlorine) | 23.9 | 23.5 |
| CSc1nc(C2CC2Cl)co1 + Cl (hydrogen chloride) → CSc1nc(C2CC2)co1 + ClCl (chlorine) | 28.2 | 27.7 |
| CSc1nc(C2CC2)c(Cl)o1 + Cl (hydrogen chloride) → CSc1nc(C2CC2)co1 + ClCl (chlorine) | 23.6 | 23.1 |
| CS(=O)c1nc(C2CC2)co1 + O (water) → CSc1nc(C2CC2)co1 + OO (hydrogen peroxide) | 43.4 | 41.9 |
| CSc1nc(C2(Cl)CC2)co1 + Cl (hydrogen chloride) → CSc1nc(C2CC2)co1 + ClCl (chlorine) | 28.7 | 27.8 |